# Deprotonation enthalpies of CCCC(F)C(=O)O (calculated, gas phase, 298.15 K, ±0.5 kcal/mol)

ion formed: atom; deprotonation enthalpy (kcal/mol)
CCCC(F)C(=O)[O-]: O; 337.6
CCC[C-](F)C(=O)O: C; 367.3